Geometry (calculated, isolated molecules, Å, at the energy minimum)

**C(/C=C/C1CCC1)=C\c1ccco1, C12H14O**

Rotational constants (GHz): 3.988, 0.216, 0.211

27
C(/C=C/C1CCC1)=C\c1ccco1 C12H14O
C 0.302 0.584 -0.879
C -0.569 0.110 0.173
C -0.163 -0.684 1.177
C -1.039 -1.205 2.253
C -0.594 -1.044 3.731
C -1.179 -2.443 4.018
C -1.073 -2.736 2.507
C -0.121 1.360 -1.896
C 0.711 1.828 -2.973
C 0.438 2.599 -4.065
C 1.660 2.718 -4.795
C 2.582 2.013 -4.095
O 2.026 1.464 -2.982
H 1.343 0.284 -0.841
H -1.611 0.416 0.129
H 0.880 -0.987 1.212
H -2.056 -0.829 2.129
H -0.982 -0.191 4.284
H 0.494 -1.050 3.801
H -2.219 -2.378 4.335
H -0.639 -3.091 4.703
H -1.863 -3.308 2.027
H -0.108 -3.181 2.260
H -1.159 1.665 -1.946
H -0.519 3.024 -4.311
H 1.831 3.251 -5.713
H 3.627 1.813 -4.243

**C(/C=C/[C@H]1CO1)=C\C1CC1, C9H12O**

Rotational constants (GHz): 5.267, 0.400, 0.392

22
C(/C=C/[C@H]1CO1)=C\C1CC1 C9H12O
C -0.008 -0.157 0.664
C 0.564 -0.970 -0.391
C 0.751 -2.293 -0.290
C 1.309 -3.125 -1.377
C 0.583 -3.331 -2.638
O 1.706 -2.451 -2.569
C -0.211 1.164 0.548
C -0.801 2.017 1.587
C -1.705 3.152 1.167
C -0.342 3.450 1.707
H -0.287 -0.658 1.585
H 0.855 -0.473 -1.310
H 0.485 -2.813 0.623
H 1.992 -3.910 -1.071
H 0.744 -4.235 -3.212
H -0.372 -2.837 -2.763
H 0.071 1.658 -0.379
H -1.057 1.516 2.510
H -2.560 3.367 1.789
H -1.868 3.278 0.107
H -0.267 3.868 2.699
H 0.416 3.782 1.013

**C(=C/C1CC1)/C=C/[C@H]1CO1, C9H12O**

Rotational constants (GHz): 3.238, 0.505, 0.466

22
C(=C/C1CC1)/C=C/[C@H]1CO1 C9H12O
C 0.088 0.901 -1.079
C 1.402 0.636 -0.978
C 2.066 -0.149 0.072
C 3.450 0.270 0.510
C 3.277 -0.970 -0.308
C -0.938 0.458 -0.154
C -2.236 0.754 -0.305
C -3.289 0.295 0.625
C -3.670 -1.121 0.718
O -2.869 -0.505 1.728
H -0.247 1.499 -1.918
H 2.061 1.035 -1.742
H 1.436 -0.568 0.843
H 3.696 0.164 1.555
H 3.872 1.139 0.027
H 3.581 -0.940 -1.343
H 3.404 -1.925 0.179
H -0.653 -0.136 0.705
H -2.566 1.362 -1.141
H -4.050 1.025 0.880
H -4.671 -1.390 1.030
H -3.144 -1.833 0.096

**C(=C/[C@H]1CO1)/C=C/C1CC1, C9H12O**

Rotational constants (GHz): 3.486, 0.478, 0.445

22
C(=C/[C@H]1CO1)/C=C/C1CC1 C9H12O
C 1.000 -0.268 -1.329
C 0.541 -1.368 -1.948
C -0.468 -2.298 -1.418
C -1.335 -3.049 -2.331
O -0.232 -3.690 -1.698
C 0.613 0.209 -0.013
C 1.117 1.329 0.524
C 0.768 1.882 1.849
C -0.373 2.866 1.973
C -0.491 1.487 2.561
H 1.738 0.333 -1.849
H 0.928 -1.625 -2.927
H -0.840 -2.121 -0.417
H -2.312 -3.371 -1.994
H -1.223 -2.897 -3.398
H -0.098 -0.373 0.560
H 1.843 1.895 -0.052
H 1.618 2.102 2.482
H -0.939 3.071 1.077
H -0.250 3.701 2.645
H -0.450 1.388 3.635
H -1.156 0.796 2.068